## Reaction thermochemistry, calculated (isolated molecules, 298.15 K, ±0.02 eV)

reaction	type	heat of reaction (eV)	ΔG (eV)
CNC1CCCC(O)C1 → CNC1CC=CCC1 + water, O	loss of water	0.438	-0.056
CNC1CCCC(O)C1 + chlorine, ClCl → CNC1(Cl)CCCC(O)C1 + hydrogen chloride, Cl	chlorination of a saturated carbon	-1.654	-1.608
CNC1CCCC(O)C1 → CNC1C=CCCC1 + water, O	loss of water	0.489	-0.007
CNC1CCCC(O)C1 → CNC1CCCC(=O)C1 + hydrogen, [H][H]	loss of hydrogen from the alcohol	0.622	0.232